Conformers of O=P(O)(O)C/C=C\Cc1ccccc1, computed (gas phase, atoms numbered as in the SMILES, hydrogens last, machine-learned potential, ±0.4 kJ/mol)

| conformer | shape | energy above the lowest (kJ/mol) |
| --- | --- | --- |
| 1 | O1-P2-O3-H15 -30°; O1-P2-O4-H16 -16°; O1-P2-C5-C6 68°; P2-C5-C6-C7 -89°; C6-C7-C8-C9 133° | 0.0 |
| 2 | O1-P2-O3-H15 -39°; O1-P2-O4-H16 -26°; O1-P2-C5-C6 58°; P2-C5-C6-C7 101°; C6-C7-C8-C9 -122° | 3.5 |
| 3 | O1-P2-O3-H15 21°; O1-P2-O4-H16 180°; O1-P2-C5-C6 -66°; P2-C5-C6-C7 -115°; C6-C7-C8-C9 73° | 4.3 |
| 4 | O1-P2-O3-H15 -20°; O1-P2-O4-H16 -34°; O1-P2-C5-C6 58°; P2-C5-C6-C7 99°; C6-C7-C8-C9 120° | 5.8 |